# Reaction thermochemistry, computed (gas phase, 298.15 K, from a machine-learned potential, ±3 kJ/mol)

reaction: type, heat of reaction (kJ/mol), Gibbs energy of reaction (kJ/mol)
NS(=O)(=O)CC1CO1 + ClCl → NS(=O)(=O)C(Cl)C1CO1 + Cl: chlorination of a saturated carbon, -100.1, -98.3
NS(=O)(=O)CCC(=O)O + ClCl → NS(=O)(=O)CC(Cl)C(=O)O + Cl: chlorination of a saturated carbon, -96.7, -96.6
NS(=O)(=O)CCCO → C=CCS(N)(=O)=O + O: loss of water, 45.8, -7.0